## Calculated bond strengths of CP(C)C1C=CC=C1 (isolated molecules, 298.15 K, some bonds left out, from a machine-learned potential, ±0.02 eV)

bond	radicals formed	bond dissociation enthalpy (eV)
C-H	CP(C)C1[C]=CC=C1 + hydrogen atom, [H]	5.020
C-H	CP(C)C1C=[C]C=C1 + hydrogen atom, [H]	4.992
C-H	[CH2]P(C)C1C=CC=C1 + hydrogen atom, [H]	4.208
C-H	CP(C)[C]1C=CC=C1 + hydrogen atom, [H]	3.446
C-P	C[P]C + [CH]1C=CC=C1	2.449